## Computed isomers of C13H9F3O2 (isolated molecules, 298.15 K, from a machine-learned potential, ±3 kJ/mol)

isomer: ΔH relative to the lowest isomer listed (kJ/mol)
- COC(=O)c1ccc2cccc(C(F)(F)F)c2c1: 0
- COC(=O)c1cccc2cc(C(F)(F)F)ccc12: 5
- COC(=O)c1cc(C(F)F)cc2ccc(F)cc12: 55
- FC(F)(F)Oc1ccc(Oc2ccccc2)cc1: 100
- C#C/C(O)=C/C(=O)Cc1ccc(C(F)(F)F)cc1: 237